**Computed geometry (gas phase, Å, at the energy minimum)**

36
C12H21OPS
C -0.0558 1.9780 -0.4875
C 2.2390 -2.0223 1.3303
H -3.2518 2.8112 -1.1566
C -1.5172 2.0822 -0.0932
H 3.3269 0.6093 0.4956
C -0.2312 -2.0845 1.6854
C -2.1919 3.0389 -1.0586
H -0.1314 -2.9739 2.3093
H 3.0505 -1.9812 0.6008
H 1.5792 -3.3053 -0.9871
H -0.3082 -0.8373 -0.6810
C -3.2994 0.6296 0.1935
C 2.6036 1.2691 0.0188
H 0.3731 2.9632 -0.2739
C 0.7839 -3.2923 -0.2401
P 0.9150 0.8132 0.5907
H 2.3281 -1.1612 1.9954
H -0.1733 -3.3264 -0.7624
H 2.7169 1.1839 -1.0625
H -0.1935 -1.2081 2.3325
H 2.3734 -2.9214 1.9332
H -2.0823 4.0606 -0.6999
H 2.8299 2.2905 0.3239
C 0.8788 -2.0452 0.6370
H 1.4017 -0.8730 -1.1093
C -4.4301 0.5042 0.5858
H 0.9081 2.0557 -2.4431
O -2.0754 0.7448 -0.2323
H -1.2127 -2.1107 1.2090
C -0.0420 1.7693 -1.9989
H -0.2650 0.7384 -2.2613
H -5.4231 0.3696 0.9310
S -1.3476 2.8561 -2.6656
H 0.8722 -4.1961 0.3649
H -1.6502 2.3854 0.9458
C 0.7019 -0.8144 -0.2694
SMILES: C#CO[C@@H]1CSC[C@@H]1[P@](C)CC(C)(C)C

36
C12H21OPS
H 2.3084 1.7314 0.8527
H -4.8604 -2.6652 -1.1116
H 0.8595 2.9798 -2.3676
P 0.4813 -0.4884 0.4769
C -3.7858 -2.0169 0.7724
C 0.5496 -2.0799 -0.4487
H -1.8897 -0.5489 -0.1175
H 1.4155 3.0553 0.0966
H -1.2095 1.7098 1.2095
C 0.4782 0.6934 -0.9531
H 3.0963 -0.2311 -0.5669
O -3.1987 -1.6458 1.8718
H -1.8360 -1.7266 3.9117
H 0.1396 0.1568 -1.8456
H -0.2677 -2.1695 -1.1668
H 1.4964 -2.1287 -0.9845
C -1.2420 -1.2268 3.1511
S -1.3836 0.5797 3.3190
C -4.3414 -2.3599 -0.2392
H -0.2716 1.4607 -0.7426
C -1.7453 -1.5729 1.7677
H 0.5178 -2.9250 0.2375
C 1.6507 2.2400 -2.4987
C 2.1887 2.3022 -0.0681
H -1.4001 -2.5530 1.4370
H -2.8247 1.0184 1.4335
H 2.5753 2.7709 -2.7304
C 1.8167 1.3937 -1.2378
H 1.3931 1.6165 -3.3561
H 2.6798 -0.3016 -2.2875
H -0.1981 -1.5213 3.2453
H 3.8630 0.8726 -1.7068
H 3.1256 2.8218 -0.2736
C 2.9265 0.3695 -1.4625
C -1.3488 -0.4466 0.8283
C -1.7587 0.8357 1.5548
SMILES: C#CO[C@@H]1CSC[C@H]1[P@@](C)CC(C)(C)C

36
C12H21OPS
H -0.4943 -1.4349 1.0705
C -0.4643 -0.2173 3.4248
H -0.0539 0.1048 4.3831
H -0.9600 1.7224 -0.9997
H 2.2367 -0.4941 3.5381
C 0.0266 -0.6905 -3.1864
C -4.0314 0.4378 -1.5196
C -0.3856 -0.2416 -1.7875
P 0.9845 -0.3314 -0.5231
C -3.0620 0.8591 -2.0961
H 0.6271 -1.5962 -3.1851
C 0.8837 1.5112 2.2458
S 1.0138 0.6685 -3.8812
H 1.5907 1.7237 1.4438
O -2.0190 1.3181 -2.7236
C 0.5406 0.0240 2.2998
H -0.7157 -1.2761 3.5023
H -0.8558 -0.8560 -3.8021
H 0.5497 -2.7470 -0.7442
C 1.8078 -0.7812 2.5772
H 1.3300 1.8325 3.1877
H -0.0147 2.1086 2.0783
H 2.5640 -0.6039 1.8101
H -1.3864 0.3381 3.2472
H 1.0609 2.2961 -2.1064
H -1.2372 -0.8286 -1.4297
H 2.0431 -2.2550 -1.5812
H -4.9061 0.0843 -1.0369
C 0.2863 1.9141 -2.7676
H -0.1486 2.7309 -3.3374
C -0.7849 1.2166 -1.9517
H 2.0274 -2.3954 0.1711
C -0.1067 -0.4147 0.9765
H -0.9710 0.2295 0.7856
C 1.4315 -2.1056 -0.6930
H 1.5934 -1.8511 2.6104
SMILES: C#CO[C@@H]1CSC[C@H]1[P@](C)CC(C)(C)C

22
C6H13OPS
P -0.4673 -0.3871 1.0212
H 3.1285 -0.2948 -1.1485
C -0.2307 -0.4299 2.8063
C -2.1490 0.2240 0.8071
H 0.7846 -0.7611 3.0153
H -0.9313 -1.1448 3.2357
H 0.3101 1.9441 0.9221
H 1.6324 -1.1834 -0.7700
C 2.0396 -0.2563 -1.1627
H 2.0670 1.8661 -0.6502
O -0.2208 -1.6843 0.3567
H -2.2955 1.1802 1.3079
C 0.5537 0.9830 0.4772
H -0.6270 0.5726 -2.2884
H -2.8398 -0.5107 1.2187
H -0.5680 -0.3523 -3.7992
C -0.1831 -0.2892 -2.7843
H -0.4262 -1.1969 -2.2364
H -0.3909 0.5500 3.2542
H -2.3497 0.3380 -0.2566
S 1.6034 -0.1047 -2.9182
C 1.5599 0.9375 -0.4078
SMILES: CSC/C=C\P(C)(C)=O

41
C16H23NS
S -2.0904 0.7124 1.8205
H -2.6319 -4.2471 0.0343
H 0.7159 -1.4380 0.4446
C -1.2210 -0.6793 0.9574
H 0.3432 1.5782 0.7435
H 0.6483 -0.5767 1.9789
H 4.0453 3.2728 -3.2233
C -2.6040 -3.1809 0.2620
C 3.6160 4.4932 -1.5109
H -2.8616 -0.6058 -0.4426
C -3.0118 -0.7777 2.3711
H -1.7910 -2.1151 -2.9349
C 2.7573 3.3191 0.4101
N -2.0962 -3.0260 1.6215
H 3.1016 5.4343 0.3493
C -1.8200 -0.9380 -0.4279
C -1.8151 -1.6601 2.0047
C 0.2924 -0.5593 0.9451
C 0.8063 0.7067 0.2723
C 3.6822 3.2909 -2.2052
H 2.3974 3.3329 1.4314
H -0.7698 -2.7930 -0.7643
H 2.7978 -0.0223 -0.1076
H -3.3053 -0.7747 3.4161
C 3.1533 4.5039 -0.1989
H 2.6198 0.8252 1.4208
C 2.8163 2.1063 -0.2776
H 3.9247 5.4134 -1.9861
C -1.8008 -2.4223 -0.7907
H -3.6386 -2.8239 0.2313
H 3.3407 1.1735 -2.1354
H -1.2627 -3.5868 1.7347
H 0.5175 0.7311 -0.7805
H -3.3995 -2.2849 -2.2360
C -2.3713 -2.6478 -2.1820
H -1.1417 -1.6827 2.8622
H -2.3750 -3.7065 -2.4429
H -1.2981 -0.3439 -1.1806
C 3.2841 2.1079 -1.5908
H -3.8802 -0.9500 1.7378
C 2.3263 0.8405 0.3685
SMILES: C[C@@H]1CN[C@@H]2CS[C@]2(CCCc2ccccc2)C1